**Computed bond lengths and angles (isolated molecules, atoms numbered as in the SMILES, hydrogens last)**

**C=C(/C=C/C#N)NC(C)=O**

bond: length (Å)
C1=C2: 1.345
C2-C3: 1.457
C3=C4: 1.344
C4-C5: 1.427
C5#N6: 1.159
C2-N7: 1.401
N7-C8: 1.377
C8-C9: 1.509
C8=O10: 1.212

angle: value (degrees)
C1-C2-C3: 119.1
C1-C2-N7: 124.9
C3-C2-N7: 116.0
C2-C3-C4: 126.3
C3-C4-C5: 121.2
C4-C5-N6: 179.1
C2-N7-C8: 127.2
N7-C8-C9: 113.8
N7-C8-O10: 123.4
C9-C8-O10: 122.8

**C=C[C@H](SC#N)c1ccc([N+](=O)[O-])cc1**

bond: length (Å)
C1=C2: 1.331
C2-C3: 1.492
C3-S4: 1.856
S4-C5: 1.688
C5#N6: 1.162
C3-C7: 1.507
C7:C8: 1.393
C8:C9: 1.388
C9:C10: 1.385
C10-N11: 1.470
N11=O12: 1.222
N11-O13: 1.221
C10:C14: 1.386
C14:C15: 1.387
C15:C7: 1.396

angle: value (degrees)
C1-C2-C3: 122.4
C2-C3-S4: 110.8
C2-C3-C7: 114.2
S4-C3-C7: 105.3
C3-S4-C5: 98.1
S4-C5-N6: 179.6
C3-C7-C8: 119.7
C3-C7-C15: 120.8
C8-C7-C15: 119.5
C7-C8-C9: 120.7
C8-C9-C10: 118.4
C9-C10-N11: 118.8
C9-C10-C14: 122.4
N11-C10-C14: 118.8

**N[C@H]1CC[C@H](c2cccs2)C1=O**

bond: length (Å)
N1-C2: 1.445
C2-C3: 1.526
C3-C4: 1.532
C4-C5: 1.535
C5-C6: 1.491
C6:C7: 1.367
C7:C8: 1.422
C8:C9: 1.364
C9:S10: 1.713
C5-C11: 1.536
C11=O12: 1.204
C11-C2: 1.519
S10:C6: 1.724

angle: value (degrees)
N1-C2-C3: 116.3
N1-C2-C11: 110.8
C3-C2-C11: 102.7
C2-C3-C4: 103.0
C3-C4-C5: 104.1
C4-C5-C6: 117.6
C4-C5-C11: 103.6
C6-C5-C11: 113.1
C5-C6-C7: 127.7
C5-C6-S10: 121.4
C7-C6-S10: 110.7
C6-C7-C8: 113.1
C7-C8-C9: 112.4
C8-C9-S10: 111.6

**N[C@H]1CC[C@@H](c2cccs2)C1=O**

bond: length (Å)
N1-C2: 1.448
C2-C3: 1.524
C3-C4: 1.533
C4-C5: 1.542
C5-C6: 1.503
C6:C7: 1.368
C7:C8: 1.424
C8:C9: 1.363
C9:S10: 1.713
C5-C11: 1.530
C11=O12: 1.205
C11-C2: 1.523
S10:C6: 1.723

angle: value (degrees)
N1-C2-C3: 116.0
N1-C2-C11: 109.9
C3-C2-C11: 103.2
C2-C3-C4: 102.9
C3-C4-C5: 103.9
C4-C5-C6: 112.4
C4-C5-C11: 102.9
C6-C5-C11: 109.4
C5-C6-C7: 129.2
C5-C6-S10: 119.9
C7-C6-S10: 110.8
C6-C7-C8: 112.9
C7-C8-C9: 112.5
C8-C9-S10: 111.5

**CC(C)(CS)S(C)(=O)=O**

bond: length (Å)
C1-C2: 1.523
C2-C3: 1.522
C2-C4: 1.540
C4-S5: 1.811
C2-S6: 1.813
S6-C7: 1.769
S6=O8: 1.437
S6=O9: 1.437

angle: value (degrees)
C1-C2-C3: 111.9
C1-C2-C4: 111.4
C1-C2-S6: 109.4
C3-C2-C4: 111.6
C3-C2-S6: 109.3
C4-C2-S6: 102.9
C2-C4-S5: 114.7
C2-S6-C7: 106.3
C2-S6-O8: 107.8
C2-S6-O9: 107.7
C7-S6-O8: 107.4
C7-S6-O9: 107.3
O8-S6-O9: 119.6

**C=CO[C@H](/C=C\OC)C(=C)C**

bond: length (Å)
C1=C2: 1.334
C2-O3: 1.355
O3-C4: 1.435
C4-C5: 1.499
C5=C6: 1.332
C6-O7: 1.359
O7-C8: 1.419
C4-C9: 1.507
C9=C10: 1.333
C9-C11: 1.498

angle: value (degrees)
C1-C2-O3: 128.5
C2-O3-C4: 116.8
O3-C4-C5: 110.3
O3-C4-C9: 106.4
C5-C4-C9: 111.9
C4-C5-C6: 124.2
C5-C6-O7: 122.2
C6-O7-C8: 114.0
C4-C9-C10: 119.8
C4-C9-C11: 117.2
C10-C9-C11: 123.1